# Computed bond strengths of NC(C=O)C(=O)NCC1CC1 (isolated molecules, 298.15 K, ±0.5 kcal/mol)

{"bond": "C-C", "radicals_formed": "N[CH]C=O + O=[C]NCC1CC1", "bond_dissociation_enthalpy_kcal_per_mol": 66.3}
{"bond": "C-C", "radicals_formed": "N[CH]C(=O)NCC1CC1 + [CH]=O", "bond_dissociation_enthalpy_kcal_per_mol": 69.3}
{"bond": "C-H", "radicals_formed": "N[C](C=O)C(=O)NCC1CC1 + [H]", "bond_dissociation_enthalpy_kcal_per_mol": 77.4}
{"bond": "C-N", "radicals_formed": "[NH2] + O=C[CH]C(=O)NCC1CC1", "bond_dissociation_enthalpy_kcal_per_mol": 79.6}
{"bond": "C-H", "radicals_formed": "NC(C=O)C(=O)N[CH]C1CC1 + [H]", "bond_dissociation_enthalpy_kcal_per_mol": 91.9}
{"bond": "C-C", "radicals_formed": "[CH2]NC(=O)C(N)C=O + [CH]1CC1", "bond_dissociation_enthalpy_kcal_per_mol": 92.4}
{"bond": "C-H", "radicals_formed": "NC([C]=O)C(=O)NCC1CC1 + [H]", "bond_dissociation_enthalpy_kcal_per_mol": 93.8}
{"bond": "C-N", "radicals_formed": "[NH]C(=O)C(N)C=O + [CH2]C1CC1", "bond_dissociation_enthalpy_kcal_per_mol": 99.2}
{"bond": "N-H", "radicals_formed": "[NH]C(C=O)C(=O)NCC1CC1 + [H]", "bond_dissociation_enthalpy_kcal_per_mol": 102.0}
{"bond": "C-N", "radicals_formed": "NC([C]=O)C=O + [NH]CC1CC1", "bond_dissociation_enthalpy_kcal_per_mol": 102.3}
{"bond": "C-H", "radicals_formed": "NC(C=O)C(=O)NC[C]1CC1 + [H]", "bond_dissociation_enthalpy_kcal_per_mol": 106.9}
{"bond": "C-H", "radicals_formed": "NC(C=O)C(=O)NCC1[CH]C1 + [H]", "bond_dissociation_enthalpy_kcal_per_mol": 109.1}
{"bond": "N-H", "radicals_formed": "NC(C=O)C(=O)[N]CC1CC1 + [H]", "bond_dissociation_enthalpy_kcal_per_mol": 112.6}